Conformers, calculated (isolated molecules, atoms numbered as in the SMILES, hydrogens last, from a machine-learned potential, ±0.4 kJ/mol)

**CP(C)[C@@]1(NO)CC[C@](F)(C(=O)Nc2nnno2)N1**

conformer: shape, ΔE (kJ/mol)
1: C1-P2-C4-N5 -29°; P2-C4-N5-O6 -69°; C4-N5-O6-H27 -107°; C8-C9-C11-O12 -85°; C9-C11-N13-C14 -178°; hydrogen bond O6-H···O12 2.19 Å, 0.00
2: C1-P2-C4-N5 180°; P2-C4-N5-O6 -75°; C4-N5-O6-H27 104°; C8-C9-C11-O12 -61°; C9-C11-N13-C14 -179°, 1.46
3: C1-P2-C4-N5 -177°; P2-C4-N5-O6 -169°; C4-N5-O6-H27 -132°; C8-C9-C11-O12 105°; C9-C11-N13-C14 174°; hydrogen bond N13-H···O6 2.15 Å, 3.29
4: C1-P2-C4-N5 -75°; P2-C4-N5-O6 -177°; C4-N5-O6-H27 -130°; C8-C9-C11-O12 -35°; C9-C11-N13-C14 178°, 7.05
5: C1-P2-C4-N5 81°; P2-C4-N5-O6 62°; C4-N5-O6-H27 -52°; C8-C9-C11-O12 118°; C9-C11-N13-C14 -179°, 15.87

**CP(C)[C@@]1(NO)O[C@@H](N)C[C@H]1C#Cc1cc(CN)on1**

1: C1-P2-C4-N5 -73°; P2-C4-N5-O6 -174°; C4-N5-O6-H28 -113°; O7-C8-N9-H30 -63°; C15-C16-C17-N18 116°, 0.00
2: C1-P2-C4-N5 -171°; P2-C4-N5-O6 175°; C4-N5-O6-H28 131°; O7-C8-N9-H30 -64°; C15-C16-C17-N18 0°, 2.92
3: C1-P2-C4-N5 -65°; P2-C4-N5-O6 172°; C4-N5-O6-H28 130°; O7-C8-N9-H30 -64°; C15-C16-C17-N18 -15°, 4.69
4: C1-P2-C4-N5 -73°; P2-C4-N5-O6 -62°; C4-N5-O6-H28 49°; O7-C8-N9-H30 -65°; C15-C16-C17-N18 112°, 11.17
5: C1-P2-C4-N5 -55°; P2-C4-N5-O6 -76°; C4-N5-O6-H28 116°; O7-C8-N9-H30 64°; C15-C16-C17-N18 -114°, 12.58

**CP(C)[C@@]1(NO)O[C@H](N)C[C@H]1C#Cc1cc(CN)on1**

1: C1-P2-C4-N5 -174°; P2-C4-N5-O6 -173°; C4-N5-O6-H28 -116°; O7-C8-N9-H30 62°; C15-C16-C17-N18 112°, 0.00
2: C1-P2-C4-N5 -175°; P2-C4-N5-O6 -173°; C4-N5-O6-H28 -116°; O7-C8-N9-H30 62°; C15-C16-C17-N18 16°, 2.59
3: C1-P2-C4-N5 -174°; P2-C4-N5-O6 -173°; C4-N5-O6-H28 -115°; O7-C8-N9-H30 62°; C15-C16-C17-N18 -15°, 2.60
4: C1-P2-C4-N5 -62°; P2-C4-N5-O6 178°; C4-N5-O6-H28 -35°; O7-C8-N9-H30 -161°; C15-C16-C17-N18 114°; hydrogen bond O6-H···N9 2.02 Å, 5.12
5: C1-P2-C4-N5 56°; P2-C4-N5-O6 -176°; C4-N5-O6-H28 -56°; O7-C8-N9-H30 -175°; C15-C16-C17-N18 -110°; hydrogen bond O6-H···N9 1.89 Å, 5.99

**CP(C)[C@@]1(NS(=O)(=O)[C@@H]2OCCS2)SC[C@@H](S)CN[C@@H]1CN**

1: C1-P2-C4-N5 -177°; P2-C4-N5-S6 149°; C4-N5-S6-O7 30°; N5-S6-C9-O10 -56°; C15-C16-S17-H38 66°; hydrogen bond N5-H···N22 2.07 Å; hydrogen bond N19-H···O7 2.12 Å, 0.00
2: C1-P2-C4-N5 -75°; P2-C4-N5-S6 150°; C4-N5-S6-O7 29°; N5-S6-C9-O10 -54°; C15-C16-S17-H38 -68°; hydrogen bond N5-H···N22 2.07 Å; hydrogen bond N19-H···O7 2.10 Å, 2.08
3: C1-P2-C4-N5 -177°; P2-C4-N5-S6 151°; C4-N5-S6-O7 29°; N5-S6-C9-O10 -54°; C15-C16-S17-H38 177°; hydrogen bond N5-H···N22 2.07 Å; hydrogen bond N19-H···O7 2.10 Å, 2.38
4: C1-P2-C4-N5 -43°; P2-C4-N5-S6 172°; C4-N5-S6-O7 28°; N5-S6-C9-O10 -59°; C15-C16-S17-H38 68°; hydrogen bond N19-H···O7 2.14 Å, 16.43
5: C1-P2-C4-N5 -62°; P2-C4-N5-S6 -171°; C4-N5-S6-O7 36°; N5-S6-C9-O10 -146°; C15-C16-S17-H38 69°; hydrogen bond N19-H···O7 2.05 Å, 29.60

**CP(C)[C@@]1(NS(=O)(=O)[C@@H]2OCCS2)SC[C@@H](S)CN[C@H]1CN**

1: C1-P2-C4-N5 -49°; P2-C4-N5-S6 174°; C4-N5-S6-O7 28°; N5-S6-C9-O10 -59°; C15-C16-S17-H38 68°, 0.00
2: C1-P2-C4-N5 -63°; P2-C4-N5-S6 173°; C4-N5-S6-O7 -1°; N5-S6-C9-O10 -63°; C15-C16-S17-H38 -44°, 15.25
3: C1-P2-C4-N5 -66°; P2-C4-N5-S6 -175°; C4-N5-S6-O7 32°; N5-S6-C9-O10 -60°; C15-C16-S17-H38 170°, 16.14
4: C1-P2-C4-N5 -162°; P2-C4-N5-S6 -81°; C4-N5-S6-O7 -177°; N5-S6-C9-O10 -177°; C15-C16-S17-H38 -74°; hydrogen bond N19-H···N22 2.18 Å, 23.93
5: C1-P2-C4-N5 32°; P2-C4-N5-S6 168°; C4-N5-S6-O7 -1°; N5-S6-C9-O10 -64°; C15-C16-S17-H38 68°, 29.43

**CP(C)[C@@]1(NS(=O)(=O)[C@@H]2OCCS2)SC[C@H](S)CN[C@@H]1CN**

1: C1-P2-C4-N5 60°; P2-C4-N5-S6 168°; C4-N5-S6-O7 26°; N5-S6-C9-O10 -51°; C15-C16-S17-H38 65°; hydrogen bond N19-H···O7 2.29 Å, 0.00
2: C1-P2-C4-N5 157°; P2-C4-N5-S6 138°; C4-N5-S6-O7 165°; N5-S6-C9-O10 -55°; C15-C16-S17-H38 -62°, 7.99
3: C1-P2-C4-N5 -65°; P2-C4-N5-S6 -157°; C4-N5-S6-O7 63°; N5-S6-C9-O10 170°; C15-C16-S17-H38 -65°; hydrogen bond N19-H···O7 2.17 Å, 10.90
4: C1-P2-C4-N5 -43°; P2-C4-N5-S6 -158°; C4-N5-S6-O7 173°; N5-S6-C9-O10 -57°; C15-C16-S17-H38 61°, 11.92
5: C1-P2-C4-N5 -66°; P2-C4-N5-S6 -170°; C4-N5-S6-O7 13°; N5-S6-C9-O10 71°; C15-C16-S17-H38 -70°; hydrogen bond N19-H···O7 2.18 Å, 21.88